Computed forces (±0.2 kcal/mol/Å), one bond to hydrogen stretched or pressed. Atoms in the order of the SMILES, hydrogens last

| molecule | bond | relaxed length (Å) | length (Å) | force on H, away from its neighbour (kcal/mol/Å) | energy above the relaxed shape (kcal/mol) |
| --- | --- | --- | --- | --- | --- |
| C[Si](C)(C)CC(=O)[C@@H](O)Cl | C1–H13 | 1.090 | 1.418 | -103.4 | 22.9 |